## Acidities of CP(C)c1cn[nH]c1, computed (isolated molecules, 298.15 K, from a machine-learned potential, ±0.02 eV)

{"ion_formed": "CP(C)c1cn[n-]c1", "atom": "N", "deprotonation_enthalpy_ev": 15.072}